Tautomers, calculated (isolated molecules, 298.15 K, machine-learned potential, ±0.02 eV)

tautomer A: tautomer B; ΔH (A to B) (eV); ΔG (A to B) (eV)
- CC(=O)Nc1ccnc(C(C)(C)C)n1: CC(=O)N=c1cc[nH]c(C(C)(C)C)n1; 0.873; 0.873
- CC(=O)Nc1ccnc(C(C)(C)C)n1: C=C(O)Nc1ccnc(C(C)(C)C)n1; 0.859; 0.908
- CC(=O)Nc1ccnc(C(C)(C)C)n1: C=C(O)N=c1ccnc(C(C)(C)C)[nH]1; 1.387; 1.416
- CC(=O)Nc1ccnc(C(C)(C)C)n1: CC(O)=Nc1ccnc(C(C)(C)C)n1; 0.251; 0.296
- CC(=O)Nc1ccnc(C(C)=O)n1: C=C(O)N=c1cc[nH]c(C(=C)O)n1; 1.826; 1.890
- CC(=O)Nc1ccnc(C(C)=O)n1: C=C(O)Nc1ccnc(C(C)=O)n1; 0.877; 0.918
- CC(=O)Nc1ccnc(C(C)=O)n1: C=C(O)c1nccc(N=C(C)O)n1; 0.482; 0.553
- CC(=O)Nc1ccnc(C(C)=O)n1: C=C(O)N=c1ccnc(C(=C)O)[nH]1; 1.558; 1.632
- CC(=O)Nc1ccnc(C(C)C)n1: C=C(O)Nc1ccnc(C(C)C)n1; 0.878; 0.919
- CC(=O)Nc1ccnc(C(C)C)n1: C=C(O)N=c1ccnc(C(C)C)[nH]1; 1.383; 1.423
- CC(=O)Nc1ccnc(C(C)C)n1: C=C(O)NC1=NC(=C(C)C)NC=C1; 1.769; 1.752
- CC(=O)Nc1ccnc(C(C)C)n1: CC(=O)N=C1C=CNC(=C(C)C)N1; 1.035; 0.981
- CC(=O)Nc1ccnc(C(F)(F)F)n1: CC(O)=Nc1ccnc(C(F)(F)F)n1; 0.303; 0.338
- CC(=O)Nc1ccnc(C(F)(F)F)n1: CC(=O)N=c1cc[nH]c(C(F)(F)F)n1; 1.002; 0.993
- CC(=O)Nc1ccnc(C(F)(F)F)n1: CC(=O)N=c1ccnc(C(F)(F)F)[nH]1; 0.460; 0.486
- CC(=O)Nc1ccnc(C(F)(F)F)n1: C=C(O)N=c1ccnc(C(F)(F)F)[nH]1; 1.455; 1.497
- CC(=O)Nc1ccnc(C(N)=O)n1: CC(=O)N=c1cc[nH]c(C(=N)O)n1; 1.133; 1.155
- CC(=O)Nc1ccnc(C(N)=O)n1: C=C(O)N=c1ccnc(C(=N)O)[nH]1; 1.841; 1.899
- CC(=O)Nc1ccnc(C(N)=O)n1: CC(O)=Nc1ccnc(C(N)=O)n1; 0.234; 0.272
- CC(=O)Nc1ccnc(C(N)=O)n1: C=C(O)Nc1ccnc(C(N)=O)n1; 0.876; 0.919
- CC(=O)Nc1ccnc(Cl)n1: C=C(O)N=c1ccnc(Cl)[nH]1; 1.429; 1.467
- CC(=O)Nc1ccnc(Cl)n1: CC(=O)N=c1cc[nH]c(Cl)n1; 0.952; 0.937
- CC(=O)Nc1ccnc(Cl)n1: C=C(O)Nc1ccnc(Cl)n1; 0.915; 0.958
- CC(=O)Nc1ccnc(Cl)n1: CC(=O)N=c1ccnc(Cl)[nH]1; 0.422; 0.446